Distorted molecules, calculated positions (Å) and forces (eV/Å, ±0.009). Atoms in the order of the SMILES, hydrogens last

Fc1ccc(/C=C/C=N\C2CC2)cc1:

Energy above the relaxed shape: 0.336 eV

atom x y z Fx Fy Fz
F1 -0.569 -5.157 2.865 -0.015 -0.020 0.013
C2 -0.149 -4.067 2.207 0.025 0.024 -0.016
C3 -1.090 -3.150 1.764 -0.014 -0.013 0.006
C4 -0.655 -2.025 1.084 0.007 0.005 0.005
C5 0.708 -1.808 0.843 0.004 0.032 -0.016
C6 1.214 -0.634 0.133 0.030 -0.010 0.007
C7 0.501 0.413 -0.318 -0.012 -0.023 0.015
C8 1.166 1.510 -1.011 -0.021 0.015 -0.015
N9 0.668 2.584 -1.497 0.009 0.219 0.150
C10 -0.722 2.851 -1.402 -0.284 -1.303 0.125
C11 -1.310 3.610 -2.563 -0.819 -0.682 -0.977
C12 -1.169 4.237 -1.264 4.599 3.571 0.212
C13 1.621 -2.760 1.304 0.014 -0.029 0.012
C14 1.204 -3.894 1.990 0.014 0.006 -0.003
H15 -2.137 -3.329 1.954 -0.007 0.004 0.000
H16 -1.387 -1.311 0.736 -0.006 0.001 -0.007
H17 2.288 -0.621 -0.032 -0.020 0.003 0.000
H18 -0.569 0.450 -0.172 -0.001 0.008 -0.002
H19 2.242 1.392 -1.129 -0.011 0.000 -0.016
H20 -1.374 2.141 -0.910 0.040 -0.241 -0.153
H21 -2.321 3.370 -2.850 0.031 -0.254 -0.204
H22 -0.629 3.832 -3.370 0.000 0.183 0.111
H23 -1.944 4.544 -0.649 -1.523 0.077 0.846
H24 -0.256 4.992 -1.195 -2.023 -1.579 -0.091
H25 2.677 -2.608 1.124 -0.010 -0.002 0.002
H26 1.905 -4.632 2.350 -0.009 0.007 -0.007

C=C(CN)CO/C=C\OC:

Energy above the relaxed shape: 0.304 eV

atom x y z Fx Fy Fz
C1 1.573 0.949 -0.283 1.331 2.020 0.610
C2 0.761 0.072 -0.778 -2.113 -1.682 -1.614
C3 -0.261 0.422 -1.859 1.675 0.393 -0.617
N4 -0.070 -0.459 -3.042 1.944 0.315 1.072
C5 0.711 -1.383 -0.360 0.437 0.701 0.480
O6 1.363 -1.596 0.894 0.285 -0.316 -0.390
C7 0.790 -1.164 2.046 -0.760 0.118 -1.141
C8 -0.393 -0.550 2.224 2.503 -0.787 2.781
O9 -1.250 -0.212 1.306 -1.997 0.400 -1.996
C10 -1.773 1.079 1.481 0.762 1.006 0.253
H11 1.565 1.996 -0.617 -0.022 -0.527 0.111
H12 2.281 0.686 0.478 0.178 -0.051 0.238
H13 -0.149 1.509 -2.086 -0.225 -0.633 0.091
H14 -1.237 0.227 -1.497 -1.069 -0.090 0.478
H15 0.834 -0.220 -3.481 -0.690 -0.263 0.367
H16 -0.751 -0.289 -3.727 -1.140 0.302 -0.906
H17 1.250 -2.001 -1.076 -0.107 -0.021 0.074
H18 -0.324 -1.690 -0.302 -0.213 -0.230 -0.065
H19 1.409 -1.445 2.860 0.137 -0.005 0.740
H20 -0.619 -0.313 3.270 -0.159 0.015 -0.305
H21 -2.526 1.262 0.746 -0.575 -0.201 -0.400
H22 -0.979 1.832 1.304 -0.242 -0.332 0.260
H23 -2.185 1.223 2.487 0.062 -0.131 -0.125

CC(=O)CC1=NOCC1:

Energy above the relaxed shape: 0.290 eV

atom x y z Fx Fy Fz
C1 2.737 -1.016 -0.951 -0.040 -1.803 0.441
C2 1.521 -0.252 -0.615 -0.777 1.139 -0.168
O3 1.477 0.947 -0.833 -0.284 -0.548 0.277
C4 0.309 -1.031 -0.012 3.536 -0.760 -0.328
C5 -0.845 -0.229 0.103 -3.864 1.482 0.415
N6 -1.963 -0.557 -0.488 0.974 0.199 0.407
O7 -2.992 0.331 -0.111 0.324 -0.741 -0.482
C8 -2.391 1.452 0.504 -0.028 -0.176 1.649
C9 -1.042 0.949 1.043 -0.290 0.041 0.391
H10 3.538 -0.395 -1.267 0.511 0.637 -0.145
H11 3.045 -1.636 -0.091 -0.029 0.247 -0.287
H12 2.512 -1.730 -1.750 -0.038 0.087 0.061
H13 0.710 -1.363 0.972 -0.489 -0.019 -0.375
H14 0.169 -1.900 -0.646 -0.219 -0.221 0.078
H15 -2.244 2.229 -0.207 0.171 0.631 -0.772
H16 -3.096 1.803 1.275 0.403 -0.125 -0.257
H17 -0.284 1.726 0.947 0.067 -0.266 0.048
H18 -1.092 0.607 2.113 0.071 0.195 -0.953

C=C[C@@H](CCO)SC#N:

Energy above the relaxed shape: 1.657 eV

atom x y z Fx Fy Fz
C1 1.022 -2.252 -1.394 0.008 -10.430 -1.749
C2 0.941 -1.059 -1.151 2.400 10.801 0.383
C3 -0.119 -0.329 -0.385 -0.876 -0.718 -2.744
C4 0.342 0.378 0.796 -3.568 -3.885 4.497
C5 -0.808 0.947 1.677 -0.229 1.221 0.598
O6 -1.818 -0.059 1.950 2.375 -0.440 -1.118
S7 -1.071 0.824 -1.560 -0.095 -0.597 0.185
C8 0.119 1.979 -1.796 -5.253 -4.742 0.581
N9 0.966 2.689 -1.843 5.709 4.965 -0.488
H10 1.840 -2.831 -1.933 -1.008 1.352 0.684
H11 0.199 -2.954 -1.069 0.846 0.769 -0.219
H12 1.796 -0.302 -1.541 -1.797 -1.783 0.922
H13 -0.905 -1.062 -0.242 -0.302 0.075 0.745
H14 1.019 1.080 0.683 3.271 3.517 -1.099
H15 0.803 -0.392 1.464 -0.028 0.343 -0.582
H16 -1.269 1.765 1.086 0.082 -0.263 0.458
H17 -0.392 1.428 2.661 -0.613 -1.077 -1.736
H18 -2.545 0.296 2.414 -0.921 0.892 0.685

[N-]=[N+]=NC(=O)Cc1ccc([N+](=O)[O-])cc1:

Energy above the relaxed shape: 0.940 eV

atom x y z Fx Fy Fz
N1 -4.273 -2.518 -0.843 6.891 1.176 3.725
N2 -3.210 -2.328 -0.245 -14.553 -2.477 -7.860
N3 -2.285 -2.121 0.391 6.279 1.269 3.911
C4 -1.092 -2.418 -0.321 1.566 -0.091 -0.131
O5 -1.066 -2.857 -1.443 -0.245 0.162 0.422
C6 0.128 -2.062 0.490 0.087 -0.062 -0.055
C7 0.439 -0.595 0.312 -0.032 0.024 0.002
C8 0.899 -0.131 -0.922 0.010 0.002 -0.001
C9 1.168 1.215 -1.114 -0.009 -0.011 -0.010
C10 0.969 2.086 -0.053 -0.003 0.005 -0.002
N11 1.249 3.514 -0.247 0.012 0.042 -0.021
O12 1.077 4.259 0.706 -0.004 -0.011 0.012
O13 1.637 3.870 -1.350 -0.003 -0.028 0.014
C14 0.510 1.659 1.181 -0.004 0.022 0.025
C15 0.242 0.307 1.355 0.008 -0.019 -0.022
H16 0.951 -2.673 0.125 0.012 0.013 0.003
H17 -0.055 -2.283 1.539 -0.016 -0.001 -0.009
H18 1.040 -0.830 -1.736 0.001 0.006 -0.003
H19 1.523 1.596 -2.059 0.003 -0.003 0.004
H20 0.368 2.374 1.976 0.001 -0.015 -0.017
H21 -0.123 -0.047 2.308 -0.003 -0.001 0.016

CCC(=O)SCC1CC1:

Energy above the relaxed shape: 4.518 eV

atom x y z Fx Fy Fz
C1 -0.003 -1.323 3.548 3.647 9.179 -0.468
C2 -0.583 -0.121 2.530 1.605 0.386 5.303
C3 0.107 0.097 1.278 1.788 0.112 -1.695
O4 0.986 -0.621 0.836 -0.397 0.095 0.231
S5 -0.427 1.563 0.409 -0.102 0.280 0.471
C6 0.510 1.482 -1.234 1.420 -5.448 6.939
C7 -0.288 0.831 -2.101 3.127 -6.344 -3.531
C8 0.451 0.002 -3.189 0.848 2.704 -6.976
C9 -0.328 -0.708 -2.274 -5.335 2.261 -1.706
H10 1.187 -1.033 3.633 -3.145 -0.679 0.607
H11 0.013 -2.061 2.983 -0.069 -7.232 -4.567
H12 -0.596 -1.403 4.379 -0.927 -0.016 2.096
H13 -1.584 -0.232 2.326 -2.479 -0.661 -0.446
H14 -0.581 0.811 3.219 0.203 -1.066 -1.490
H15 0.775 2.390 -1.279 1.737 6.822 -1.411
H16 1.373 0.886 -0.937 0.239 0.061 -0.046
H17 -1.005 1.370 -2.404 -5.714 3.161 -2.636
H18 1.577 -0.068 -3.270 -1.502 0.133 0.635
H19 0.010 0.141 -4.411 1.244 -0.388 3.778
H20 0.242 -1.161 -1.644 2.550 -3.349 4.288
H21 -1.329 -1.080 -2.604 1.266 -0.009 0.621

C#CCC(=O)SCO:

Energy above the relaxed shape: 0.106 eV

atom x y z Fx Fy Fz
C1 -1.240 -2.417 -2.307 -0.150 -0.217 0.120
C2 -0.539 -1.508 -1.953 0.637 0.478 0.025
C3 0.366 -0.417 -1.565 -0.521 -0.191 0.120
C4 0.042 0.137 -0.173 2.041 -0.101 -0.887
O5 -0.994 0.015 0.392 -1.168 0.022 0.536
S6 1.491 0.949 0.537 -1.045 0.098 0.243
C7 0.561 1.605 1.979 -0.325 0.189 0.758
O8 0.146 0.625 2.897 0.313 0.192 -0.381
H9 -1.861 -3.245 -2.535 -0.053 0.001 -0.101
H10 1.416 -0.711 -1.596 -0.092 -0.189 0.093
H11 0.286 0.409 -2.267 -0.136 0.170 -0.073
H12 1.244 2.243 2.533 0.068 0.126 -0.263
H13 -0.321 2.190 1.645 0.694 -0.297 -0.192
H14 -0.549 0.152 2.439 -0.262 -0.280 0.001

CC(=O)NC[C@@H](CC=O)Oc1ccccc1:

Energy above the relaxed shape: 10.654 eV

atom x y z Fx Fy Fz
C1 0.235 -1.023 -3.942 -2.095 -2.736 -3.327
C2 0.312 0.045 -2.922 -2.297 4.779 -11.626
O3 0.134 1.245 -3.167 -0.565 0.697 -1.540
N4 0.714 -0.255 -1.867 4.425 -5.771 15.928
C5 0.967 0.757 -0.685 -10.085 -8.432 -2.551
C6 -0.304 1.071 -0.044 -0.875 2.373 3.077
C7 -1.286 1.658 -0.934 -3.623 1.441 1.253
C8 -1.050 3.086 -1.461 3.706 -2.979 3.985
O9 -0.196 3.801 -0.948 -1.648 -0.082 -1.362
O10 -1.100 0.000 0.607 1.912 1.554 -1.721
C11 -0.416 -0.526 1.573 2.537 -4.883 7.956
C12 -0.943 -1.789 2.200 15.552 9.072 9.050
C13 -0.453 -2.274 3.480 1.580 -4.048 0.931
C14 0.791 -1.942 4.100 -4.334 7.531 -9.354
C15 1.341 -0.539 3.529 -0.574 -5.910 4.747
C16 0.784 0.004 2.470 -1.989 3.036 -5.014
H17 0.116 -2.037 -3.554 -0.085 0.086 0.908
H18 1.011 -1.332 -4.746 -0.653 1.890 1.409
H19 -0.755 -0.926 -4.509 1.445 0.268 0.511
H20 0.589 -1.244 -1.531 0.659 1.472 -0.650
H21 1.207 1.475 -1.140 4.079 10.631 -5.942
H22 1.550 0.370 -0.104 6.884 -4.200 6.000
H23 -0.033 1.900 0.811 -0.730 -1.950 -1.904
H24 -2.170 1.860 -0.145 1.177 -0.393 -1.901
H25 -1.687 0.942 -1.698 0.391 0.902 0.654
H26 -1.701 3.093 -2.229 -2.020 2.286 -3.287
H27 -1.597 -2.040 1.742 -14.620 -6.547 -9.033
H28 -0.809 -3.392 4.003 0.187 3.348 -1.973
H29 1.124 -2.320 4.898 2.522 -2.936 5.968
H30 2.056 -0.142 4.276 -0.162 0.411 -1.435
H31 1.250 0.981 2.163 -0.701 -0.908 0.243